# Conformers (calculated, gas phase, atoms numbered as in the SMILES, hydrogens last, from a machine-learned potential, ±0.1 kcal/mol)

## O=C(NCCc1ccccc1)OCS

conformer: shape | relative energy (kcal/mol)
1: O1-C2-N3-C4 13°; C2-N3-C4-C5 71°; N3-C4-C5-C6 57°; C4-C5-C6-C7 -93°; O1-C2-O12-C13 -5° | 0.00
2: O1-C2-N3-C4 -10°; C2-N3-C4-C5 160°; N3-C4-C5-C6 60°; C4-C5-C6-C7 -101°; O1-C2-O12-C13 4° | 1.33
3: O1-C2-N3-C4 -6°; C2-N3-C4-C5 -79°; N3-C4-C5-C6 177°; C4-C5-C6-C7 -83°; O1-C2-O12-C13 -4° | 1.38
4: O1-C2-N3-C4 166°; C2-N3-C4-C5 -71°; N3-C4-C5-C6 -57°; C4-C5-C6-C7 97°; O1-C2-O12-C13 -4° | 1.54
5: O1-C2-N3-C4 -8°; C2-N3-C4-C5 149°; N3-C4-C5-C6 179°; C4-C5-C6-C7 -84°; O1-C2-O12-C13 4° | 2.53

## O=C(NCCc1ccccc1)OC[N+](=O)[O-]

1: O1-C2-N3-C4 13°; C2-N3-C4-C5 80°; N3-C4-C5-C6 60°; C4-C5-C6-C7 -94°; O1-C2-O12-C13 -8° | 0.00
2: O1-C2-N3-C4 -165°; C2-N3-C4-C5 74°; N3-C4-C5-C6 58°; C4-C5-C6-C7 -94°; O1-C2-O12-C13 8° | 1.58
3: O1-C2-N3-C4 8°; C2-N3-C4-C5 -152°; N3-C4-C5-C6 -59°; C4-C5-C6-C7 106°; O1-C2-O12-C13 -10° | 1.76
4: O1-C2-N3-C4 -8°; C2-N3-C4-C5 -80°; N3-C4-C5-C6 176°; C4-C5-C6-C7 -83°; O1-C2-O12-C13 9° | 1.77
5: O1-C2-N3-C4 1°; C2-N3-C4-C5 78°; N3-C4-C5-C6 -176°; C4-C5-C6-C7 -98°; O1-C2-O12-C13 8° | 2.14

## O=C(NCCl)OCCl

1: O1-C2-N3-C4 14°; C2-N3-C4-Cl5 86°; O1-C2-O6-C7 7°; C2-O6-C7-Cl8 85° | 0.00
2: O1-C2-N3-C4 14°; C2-N3-C4-Cl5 85°; O1-C2-O6-C7 0°; C2-O6-C7-Cl8 -176° | 1.99
3: O1-C2-N3-C4 165°; C2-N3-C4-Cl5 -78°; O1-C2-O6-C7 -1°; C2-O6-C7-Cl8 175° | 3.09
4: O1-C2-N3-C4 2°; C2-N3-C4-Cl5 179°; O1-C2-O6-C7 0°; C2-O6-C7-Cl8 -180° | 5.79